**Computed vibrations (isolated molecules, harmonic)**

NS(=O)(=O)[C@H]1C[C@]2(/C=N/O)CN[C@H]2[C@H]1/C=N\O, C8H14N4O4S

Vibrational wavenumbers, cm⁻¹: 42, 48, 63, 68, 124, 143, 178, 190, 193, 211, 226, 250, 267, 302, 318, 325, 396, 403, 409, 413, 441, 475, 519, 538, 558, 572, 608, 632, 674, 695, 743, 781, 832, 878, 887, 908, 915, 920, 942, 956, 972, 976, 987, 1008, 1030, 1047, 1086, 1111, 1121, 1142, 1180, 1191, 1198, 1226, 1248, 1260, 1277, 1294, 1310, 1317, 1326, 1340, 1351, 1362, 1396, 1412, 1439, 1465, 1493, 1513, 1591, 1694, 1694, 2931, 3030, 3080, 3091, 3102, 3126, 3142, 3153, 3210, 3528, 3534, 3648, 3838, 3846
Zero-point energy: 153.5 kcal/mol
Entropy at 298.15 K (vibrations below 60 cm^-1 counted as 60): 538.5 J/(mol K)
Rotational constants (GHz): 0.547, 0.389, 0.333

NS(=O)(=O)[C@H]1C[C@]2(/C=N/O)CN[C@@H]2[C@@H]1/C=N/O, C8H14N4O4S

Vibrational wavenumbers, cm⁻¹: 41, 45, 57, 61, 81, 138, 144, 162, 168, 192, 219, 232, 266, 293, 305, 330, 341, 396, 402, 410, 412, 452, 456, 488, 524, 548, 583, 624, 633, 670, 726, 778, 855, 894, 900, 926, 934, 948, 958, 969, 971, 978, 1012, 1027, 1053, 1071, 1092, 1103, 1137, 1148, 1185, 1191, 1200, 1223, 1240, 1262, 1278, 1286, 1300, 1310, 1323, 1347, 1360, 1378, 1391, 1407, 1448, 1451, 1494, 1526, 1586, 1696, 1701, 3048, 3054, 3066, 3079, 3097, 3104, 3119, 3124, 3134, 3532, 3556, 3651, 3840, 3843
Zero-point energy: 152.9 kcal/mol
Entropy at 298.15 K (vibrations below 60 cm^-1 counted as 60): 555.9 J/(mol K)
Rotational constants (GHz): 0.603, 0.280, 0.222

NS(=O)(=O)[C@H]1C[C@]2(/C=N\O)CN[C@H]2[C@H]1/C=N/O, C8H14N4O4S

Vibrational wavenumbers, cm⁻¹: 31, 44, 47, 76, 121, 130, 175, 182, 203, 212, 225, 245, 273, 301, 313, 330, 367, 407, 410, 418, 423, 482, 510, 542, 555, 588, 620, 646, 682, 717, 727, 760, 811, 863, 882, 891, 903, 915, 929, 948, 968, 971, 981, 1004, 1038, 1065, 1091, 1113, 1129, 1141, 1181, 1191, 1198, 1227, 1259, 1266, 1285, 1287, 1300, 1318, 1330, 1342, 1350, 1372, 1381, 1404, 1446, 1483, 1498, 1513, 1587, 1686, 1694, 2919, 3029, 3084, 3093, 3107, 3144, 3152, 3190, 3227, 3517, 3529, 3646, 3840, 3844
Zero-point energy: 153.4 kcal/mol
Entropy at 298.15 K (vibrations below 60 cm^-1 counted as 60): 540.0 J/(mol K)
Rotational constants (GHz): 0.547, 0.393, 0.297

CS(=O)(=O)/C=C(/O)CO, C4H8O4S

Vibrational wavenumbers, cm⁻¹: 29, 70, 121, 167, 177, 223, 270, 312, 336, 382, 394, 500, 518, 548, 636, 691, 770, 782, 808, 911, 976, 986, 1004, 1075, 1166, 1213, 1228, 1285, 1324, 1353, 1368, 1422, 1433, 1461, 1463, 1490, 1708, 3060, 3092, 3143, 3166, 3174, 3210, 3653, 3890
Zero-point energy: 81.5 kcal/mol
Entropy at 298.15 K (vibrations below 60 cm^-1 counted as 60): 415.1 J/(mol K)
Rotational constants (GHz): 2.838, 0.827, 0.751

CS(=O)(=O)/C=C(\O)CO, C4H8O4S

Vibrational wavenumbers, cm⁻¹: 56, 90, 133, 167, 217, 268, 284, 303, 328, 389, 460, 501, 518, 580, 603, 744, 788, 813, 838, 948, 979, 987, 990, 1114, 1143, 1155, 1219, 1321, 1346, 1359, 1398, 1411, 1460, 1462, 1485, 1492, 1684, 3044, 3061, 3105, 3166, 3178, 3236, 3474, 3848
Zero-point energy: 81.7 kcal/mol
Entropy at 298.15 K (vibrations below 60 cm^-1 counted as 60): 407.9 J/(mol K)
Rotational constants (GHz): 2.549, 0.863, 0.757

O=C[C@H]1C[C@H]1C1CCC1, C8H12O

Vibrational wavenumbers, cm⁻¹: 54, 111, 124, 154, 214, 250, 340, 386, 458, 619, 703, 758, 783, 805, 847, 872, 910, 936, 952, 965, 1003, 1018, 1045, 1060, 1081, 1109, 1124, 1134, 1200, 1205, 1230, 1257, 1262, 1266, 1278, 1297, 1328, 1402, 1430, 1450, 1483, 1491, 1494, 1519, 1757, 2936, 3048, 3052, 3070, 3090, 3113, 3116, 3133, 3143, 3144, 3184, 3243
Zero-point energy: 115.0 kcal/mol
Entropy at 298.15 K (vibrations below 60 cm^-1 counted as 60): 387.7 J/(mol K)
Rotational constants (GHz): 2.956, 1.112, 0.957